## Geometry and vibrations of C=CC[C@@H]1O[C@@H]1C(F)F, C6H8F2O (computed, gas phase, Å, at the energy minimum)

Harmonic vibrations (cm^-1): 46, 53, 80, 163, 186, 287, 351, 401, 452, 457, 567, 594, 644, 839, 880, 930, 946, 966, 1025, 1042, 1061, 1100, 1134, 1141, 1174, 1202, 1250, 1289, 1309, 1329, 1345, 1383, 1440, 1461, 1496, 1528, 1696, 3054, 3098, 3131, 3134, 3145, 3153, 3159, 3240
Zero-point energy: 3.618 eV
Entropy at 298.15 K (vibrations below 60 cm^-1 counted as 60): 399.6 J/(mol K)
Rotational constants (GHz): 2.869, 0.962, 0.772

17
C6H8F2O
H 3.661 -0.623 -0.183
O -1.786 1.214 -0.569
C 2.904 0.143 -0.100
H -1.730 -0.374 1.523
H 1.358 -1.191 0.356
C -1.964 -0.937 0.623
H -0.105 0.800 -1.776
H 0.066 0.800 1.292
H -2.074 -0.667 -1.527
C -1.654 -0.203 -0.642
C -0.481 0.661 -0.768
F -1.275 -2.111 0.646
C 1.642 -0.157 0.200
C 0.547 0.861 0.315
H 0.961 1.866 0.221
H 3.212 1.168 -0.264
F -3.283 -1.251 0.653